**Computed conformers (gas phase, atoms numbered as in the SMILES, hydrogens last, ±0.1 kcal/mol)**

**CN1C[C@@H](O[C@@H](N)Br)[C@](C)(/C=C/c2cccnc2)C[C@@H]1C(F)(F)F**

| conformer | shape | energy above the lowest (kcal/mol) |
| --- | --- | --- |
| 1 | C3-C4-O5-C6 -89°; C4-O5-C6-N7 163°; O5-C6-N7-H32 51°; C4-C9-C11-C12 -121°; C11-C12-C13-C14 162°; C1 on N2 equatorial; O5 on C4 equatorial; C10 on C9 axial; C11 on C9 equatorial; C21 on C20 equatorial | 0.00 |
| 2 | C3-C4-O5-C6 -116°; C4-O5-C6-N7 -62°; O5-C6-N7-H32 60°; C4-C9-C11-C12 -114°; C11-C12-C13-C14 162°; C1 on N2 equatorial; O5 on C4 equatorial; C10 on C9 axial; C11 on C9 equatorial; C21 on C20 equatorial | 1.43 |
| 3 | C3-C4-O5-C6 -132°; C4-O5-C6-N7 83°; O5-C6-N7-H32 -179°; C4-C9-C11-C12 104°; C11-C12-C13-C14 151°; C1 on N2 equatorial; O5 on C4 equatorial; C10 on C9 axial; C11 on C9 equatorial; C21 on C20 equatorial | 1.88 |
| 4 | C3-C4-O5-C6 -134°; C4-O5-C6-N7 82°; O5-C6-N7-H32 -179°; C4-C9-C11-C12 109°; C11-C12-C13-C14 -9°; C1 on N2 axial; O5 on C4 equatorial; C10 on C9 axial; C11 on C9 equatorial; C21 on C20 equatorial | 3.99 |
| 5 | C3-C4-O5-C6 -134°; C4-O5-C6-N7 82°; O5-C6-N7-H32 -180°; C4-C9-C11-C12 110°; C11-C12-C13-C14 -1°; C1 on N2 axial; O5 on C4 equatorial; C10 on C9 axial; C11 on C9 equatorial; C21 on C20 equatorial | 4.08 |

**CN1C[C@@H](OCOCS(N)(=O)=O)[C@@H]([N+](=O)[O-])[C@H]1S**

| conformer | shape | energy above the lowest (kcal/mol) |
| --- | --- | --- |
| 1 | C3-C4-O5-C6 -93°; C4-O5-C6-O7 78°; O5-C6-O7-C8 97°; C6-O7-C8-S9 -68°; O7-C8-S9-N10 -51°; hydrogen bond N10-H···N2 1.99 Å | 0.00 |
| 2 | C3-C4-O5-C6 -99°; C4-O5-C6-O7 -68°; O5-C6-O7-C8 -100°; C6-O7-C8-S9 61°; O7-C8-S9-N10 52°; hydrogen bond N10-H···O15 2.03 Å | 2.49 |
| 3 | C3-C4-O5-C6 -168°; C4-O5-C6-O7 68°; O5-C6-O7-C8 61°; C6-O7-C8-S9 -133°; O7-C8-S9-N10 -54° | 2.65 |
| 4 | C3-C4-O5-C6 -180°; C4-O5-C6-O7 -91°; O5-C6-O7-C8 176°; C6-O7-C8-S9 161°; O7-C8-S9-N10 50° | 3.32 |
| 5 | C3-C4-O5-C6 -45°; C4-O5-C6-O7 89°; O5-C6-O7-C8 69°; C6-O7-C8-S9 -166°; O7-C8-S9-N10 62°; hydrogen bond N10-H···O15 2.25 Å | 3.99 |

**CN1C[C@@H](OCOCS(N)(=O)=O)[C@H]([N+](=O)[O-])[C@@H]1S**

| conformer | shape | energy above the lowest (kcal/mol) |
| --- | --- | --- |
| 1 | C3-C4-O5-C6 -84°; C4-O5-C6-O7 -63°; O5-C6-O7-C8 -67°; C6-O7-C8-S9 -92°; O7-C8-S9-N10 -63° | 0.00 |
| 2 | C3-C4-O5-C6 -167°; C4-O5-C6-O7 -74°; O5-C6-O7-C8 155°; C6-O7-C8-S9 83°; O7-C8-S9-N10 63° | 0.16 |
| 3 | C3-C4-O5-C6 -162°; C4-O5-C6-O7 -66°; O5-C6-O7-C8 -72°; C6-O7-C8-S9 -90°; O7-C8-S9-N10 179° | 0.99 |
| 4 | C3-C4-O5-C6 -51°; C4-O5-C6-O7 -50°; O5-C6-O7-C8 -92°; C6-O7-C8-S9 85°; O7-C8-S9-N10 -77°; hydrogen bond N10-H···O15 2.04 Å | 1.72 |
| 5 | C3-C4-O5-C6 -167°; C4-O5-C6-O7 67°; O5-C6-O7-C8 -144°; C6-O7-C8-S9 -80°; O7-C8-S9-N10 -63° | 1.88 |

**CN1C[C@@H](OCOCS(N)(=O)=O)[C@H]([N+](=O)[O-])[C@H]1S**

| conformer | shape | energy above the lowest (kcal/mol) |
| --- | --- | --- |
| 1 | C3-C4-O5-C6 -168°; C4-O5-C6-O7 -158°; O5-C6-O7-C8 58°; C6-O7-C8-S9 80°; O7-C8-S9-N10 57° | 0.00 |
| 2 | C3-C4-O5-C6 -85°; C4-O5-C6-O7 -68°; O5-C6-O7-C8 -75°; C6-O7-C8-S9 74°; O7-C8-S9-N10 154° | 0.38 |
| 3 | C3-C4-O5-C6 -162°; C4-O5-C6-O7 -67°; O5-C6-O7-C8 148°; C6-O7-C8-S9 77°; O7-C8-S9-N10 -179° | 0.66 |
| 4 | C3-C4-O5-C6 -174°; C4-O5-C6-O7 -162°; O5-C6-O7-C8 56°; C6-O7-C8-S9 78°; O7-C8-S9-N10 172° | 1.83 |
| 5 | C3-C4-O5-C6 -84°; C4-O5-C6-O7 70°; O5-C6-O7-C8 68°; C6-O7-C8-S9 -168°; O7-C8-S9-N10 179° | 2.39 |

**CN1C[C@@H](S(=O)(=O)Nc2ccccc2)CC[C@@]1(C)C(F)(F)F**

| conformer | shape | energy above the lowest (kcal/mol) |
| --- | --- | --- |
| 1 | C3-C4-S5-O6 180°; C4-S5-N8-C9 -67°; S5-N8-C9-C10 129°; C16-C17-C19-F20 -174°; C1 on N2 equatorial; S5 on C4 equatorial; C18 on C17 equatorial; C19 on C17 axial | 0.00 |
| 2 | C3-C4-S5-O6 179°; C4-S5-N8-C9 69°; S5-N8-C9-C10 52°; C16-C17-C19-F20 -173°; C1 on N2 equatorial; S5 on C4 equatorial; C18 on C17 equatorial; C19 on C17 axial | 0.12 |
| 3 | C3-C4-S5-O6 52°; C4-S5-N8-C9 -52°; S5-N8-C9-C10 131°; C16-C17-C19-F20 65°; C1 on N2 equatorial; S5 on C4 equatorial; C18 on C17 equatorial; C19 on C17 axial | 0.21 |
| 4 | C3-C4-S5-O6 -169°; C4-S5-N8-C9 -53°; S5-N8-C9-C10 -47°; C16-C17-C19-F20 -168° | 1.96 |
| 5 | C3-C4-S5-O6 -59°; C4-S5-N8-C9 92°; S5-N8-C9-C10 92°; C16-C17-C19-F20 -55°; C1 on N2 equatorial; S5 on C4 equatorial; C18 on C17 equatorial; C19 on C17 axial | 2.57 |

**CN1C[C@@H](S(=O)(=O)Nc2nc(F)c[nH]2)N[C@@H]1C(=O)Oc1nnno1**

| conformer | shape | energy above the lowest (kcal/mol) |
| --- | --- | --- |
| 1 | C3-C4-S5-O6 178°; C4-S5-N8-C9 101°; S5-N8-C9-N10 132°; N15-C16-C17-O18 -11°; C16-C17-O19-C20 168°; hydrogen bond N14-H···N15 2.19 Å | 0.00 |
| 2 | C3-C4-S5-O6 41°; C4-S5-N8-C9 -62°; S5-N8-C9-N10 132°; N15-C16-C17-O18 -1°; C16-C17-O19-C20 -179°; hydrogen bond N14-H···O7 2.26 Å | 0.67 |
| 3 | C3-C4-S5-O6 85°; C4-S5-N8-C9 -57°; S5-N8-C9-N10 120°; N15-C16-C17-O18 -118°; C16-C17-O19-C20 11°; hydrogen bond N15-H···O6 2.24 Å | 0.75 |
| 4 | C3-C4-S5-O6 -179°; C4-S5-N8-C9 161°; S5-N8-C9-N10 148°; N15-C16-C17-O18 133°; C16-C17-O19-C20 -176°; hydrogen bond N14-H···O6 2.13 Å | 0.90 |
| 5 | C3-C4-S5-O6 -71°; C4-S5-N8-C9 -62°; S5-N8-C9-N10 121°; N15-C16-C17-O18 159°; C16-C17-O19-C20 -178° | 0.98 |